## Calculated enthalpies of isomers of C3H5BrO (isolated molecules, 298.15 K, ±0.15 kcal/mol)

| isomer | ΔH relative to the lowest isomer listed (kcal/mol) |
| --- | --- |
| C/C(Br)=C/O | 0.0 |
| C/C(Br)=C\O | 4.2 |